# Heats of reaction, calculated (isolated molecules, 298.15 K, ±2 to 5 kJ/mol)

reaction: type; ΔH (kJ/mol)
- OC(Cl)c1ccn[nH]1 + Cl (hydrogen chloride) ⇌ OCc1ccn[nH]1 + ClCl (chlorine): reverse of the chlorination of a saturated carbon; 134
- OCc1cc(Cl)n[nH]1 + Cl (hydrogen chloride) ⇌ OCc1ccn[nH]1 + ClCl (chlorine): reverse of the chlorination of the aromatic ring; 116
- O=[N+]([O-])c1cn[nH]c1CO + O (water) ⇌ OCc1ccn[nH]1 + O[N+](=O)[O-] (nitric acid): reverse of the nitration of the aromatic ring with nitric acid; 127
- O=[N+]([O-])c1cc(CO)[nH]n1 + O (water) ⇌ OCc1ccn[nH]1 + O[N+](=O)[O-] (nitric acid): reverse of the nitration of the aromatic ring with nitric acid; 111
- OCc1[nH]ncc1Cl + Cl (hydrogen chloride) ⇌ OCc1ccn[nH]1 + ClCl (chlorine): reverse of the chlorination of the aromatic ring; 110
- CO (methanol) + Cc1ccn[nH]1 ⇌ OCc1ccn[nH]1 + C (methane): reverse of the exchange of groups with methane; -19
- O=Cc1ccn[nH]1 + [H][H] (hydrogen) ⇌ OCc1ccn[nH]1: reverse of the loss of hydrogen from the alcohol; -59
- COC(=O)c1cc(NCc2nnsn2)cc([Si](C)(C)C)c1 + O (water) ⇌ C[Si](C)(C)c1cc(NCc2nnsn2)cc(C(=O)O)c1 + CO (methanol): reverse of the esterification with methanol; 21
- C[Si](C)(C)c1cc(NCc2nnsn2)c([N+](=O)[O-])c(C(=O)O)c1 + O (water) ⇌ C[Si](C)(C)c1cc(NCc2nnsn2)cc(C(=O)O)c1 + O[N+](=O)[O-] (nitric acid): reverse of the nitration of the aromatic ring with nitric acid; 100
- CNC(=O)c1cc(NCc2nnsn2)cc([Si](C)(C)C)c1 + O (water) ⇌ C[Si](C)(C)c1cc(NCc2nnsn2)cc(C(=O)O)c1 + CN (methylamine): reverse of the condensation of the acid with methylamine; 26
- C[Si](C)(C)c1cc(C(=O)O)cc(NCc2nnsn2)c1Cl + Cl (hydrogen chloride) ⇌ C[Si](C)(C)c1cc(NCc2nnsn2)cc(C(=O)O)c1 + ClCl (chlorine): reverse of the chlorination of the aromatic ring; 127
- C[Si](C)(C)c1cc(C(=O)O)cc(NCc2nnsn2)c1[N+](=O)[O-] + O (water) ⇌ C[Si](C)(C)c1cc(NCc2nnsn2)cc(C(=O)O)c1 + O[N+](=O)[O-] (nitric acid): reverse of the nitration of the aromatic ring with nitric acid; 118
- C[Si](C)(C)c1cccc(NCc2nnsn2)c1 + O=C=O (carbon dioxide) ⇌ C[Si](C)(C)c1cc(NCc2nnsn2)cc(C(=O)O)c1: reverse of the loss of carbon dioxide; 15
- C[Si](C)(C)c1cc(NCc2nnsn2)cc(C(=O)O)c1Cl + Cl (hydrogen chloride) ⇌ C[Si](C)(C)c1cc(NCc2nnsn2)cc(C(=O)O)c1 + ClCl (chlorine): reverse of the chlorination of the aromatic ring; 98
- C[Si](C)(CCl)c1cc(NCc2nnsn2)cc(C(=O)O)c1 + Cl (hydrogen chloride) ⇌ C[Si](C)(C)c1cc(NCc2nnsn2)cc(C(=O)O)c1 + ClCl (chlorine): reverse of the chlorination of a saturated carbon; 106
- C=CCCC(O)(C#N)C(=O)CCN ⇌ C=CCCC(=O)C(=O)CCN + C#N (hydrogen cyanide): reverse of the addition of hydrogen cyanide to the carbonyl group; 55
- CC(Br)CCC(=O)C(=O)CCN ⇌ C=CCCC(=O)C(=O)CCN + Br (hydrogen bromide): reverse of the addition of hydrogen bromide to the C=C bond; 80
- C=CCCC(=NO)C(=O)CCN + O (water) ⇌ C=CCCC(=O)C(=O)CCN + NO (hydroxylamine): reverse of the oxime formation; 59
- C=CCCC(=O)C(O)(CCN)OC ⇌ C=CCCC(=O)C(=O)CCN + CO (methanol): reverse of the addition of methanol to the carbonyl group; 51
- NCCC(=O)C(=O)CCCCCl ⇌ C=CCCC(=O)C(=O)CCN + Cl (hydrogen chloride): reverse of the addition of hydrogen chloride to the C=C bond; 61
- C=CCCC(C)=O + NCCC=O ⇌ C=CCCC(=O)C(=O)CCN + C (methane): reverse of the exchange of groups with methane; -18
- C=CCCC(O)(O)C(=O)CCN ⇌ C=CCCC(=O)C(=O)CCN + O (water): reverse of the hydration of the carbonyl group; 36
- C=CCCC(O)C(=O)CCN ⇌ C=CCCC(=O)C(=O)CCN + [H][H] (hydrogen): reverse of the hydrogenation of the C=O bond; 75
- CC (ethane) + Nc1cccc(C(=O)OCOC=O)c1 ⇌ CC(=O)OCOC(=O)c1cccc(N)c1 + C (methane): reverse of the exchange of groups with methane; -44
- Nc1cccc(C(=O)OCOC(=O)CCl)c1 + Cl (hydrogen chloride) ⇌ CC(=O)OCOC(=O)c1cccc(N)c1 + ClCl (chlorine): reverse of the chlorination of a saturated carbon; 92
- CC(=O)OCOC(=O)c1cc(N)ccc1[N+](=O)[O-] + O (water) ⇌ CC(=O)OCOC(=O)c1cccc(N)c1 + O[N+](=O)[O-] (nitric acid): reverse of the nitration of the aromatic ring with nitric acid; 103
- CC(=O)OCOC(=O)c1cc(N)cc([N+](=O)[O-])c1 + O (water) ⇌ CC(=O)OCOC(=O)c1cccc(N)c1 + O[N+](=O)[O-] (nitric acid): reverse of the nitration of the aromatic ring with nitric acid; 124
- CC(=O)OCOC(=O)c1ccc(Cl)c(N)c1 + Cl (hydrogen chloride) ⇌ CC(=O)OCOC(=O)c1cccc(N)c1 + ClCl (chlorine): reverse of the chlorination of the aromatic ring; 127
- CC(=O)OCOC(=O)c1cccc(N)c1Cl + Cl (hydrogen chloride) ⇌ CC(=O)OCOC(=O)c1cccc(N)c1 + ClCl (chlorine): reverse of the chlorination of the aromatic ring; 104
- CC(=O)OCO + Nc1cccc(C(=O)O)c1 ⇌ CC(=O)OCOC(=O)c1cccc(N)c1 + O (water): reverse of the hydrolysis of the C(=O)-O bond; 6
- CC(=O)O (acetic acid) + Nc1cccc(C(=O)OCO)c1 ⇌ CC(=O)OCOC(=O)c1cccc(N)c1 + O (water): reverse of the hydrolysis of the C(=O)-O bond; 7
- CC(=O)Nc1cnc(OC(C)=O)nc1[N+](=O)[O-] + O (water) ⇌ CC(=O)Nc1cnc(OC(C)=O)nc1 + O[N+](=O)[O-] (nitric acid): reverse of the nitration of the aromatic ring with nitric acid; 113
- CC (ethane) + CC(=O)Nc1cnc(OC=O)nc1 ⇌ CC(=O)Nc1cnc(OC(C)=O)nc1 + C (methane): reverse of the exchange of groups with methane; -44
- CC(=O)O (acetic acid) + CC(=O)Oc1ncc(N)cn1 ⇌ CC(=O)Nc1cnc(OC(C)=O)nc1 + O (water): reverse of the hydrolysis of the C(=O)-N bond; -3
- CC(=O)Nc1cnc(OC(C)=O)nc1Cl + Cl (hydrogen chloride) ⇌ CC(=O)Nc1cnc(OC(C)=O)nc1 + ClCl (chlorine): reverse of the chlorination of the aromatic ring; 133
- CC(=O)Nc1cnc(O)nc1 + CC(=O)O (acetic acid) ⇌ CC(=O)Nc1cnc(OC(C)=O)nc1 + O (water): reverse of the hydrolysis of the C(=O)-O bond; 29
- CC(=O)Nc1cnc(OC(=O)CCl)nc1 + Cl (hydrogen chloride) ⇌ CC(=O)Nc1cnc(OC(C)=O)nc1 + ClCl (chlorine): reverse of the chlorination of a saturated carbon; 95
- CC(=O)Oc1ncc(NC(=O)CCl)cn1 + Cl (hydrogen chloride) ⇌ CC(=O)Nc1cnc(OC(C)=O)nc1 + ClCl (chlorine): reverse of the chlorination of a saturated carbon; 111
- COC(=O)CC(=O)CC(=O)O + CS(C)=O (dimethyl sulfoxide) ⇌ COC(=O)CC(=O)CC(=O)OO + CSC (dimethyl sulfide): reverse of the oxidation of dimethyl sulfide by the hydroperoxide; 203
- COC(=O)CC(=O)CC(=O)O + O (water) ⇌ COC(=O)CC(=O)CC(=O)OO + [H][H] (hydrogen): reverse of the reduction of the hydroperoxide with hydrogen; 330
- COC(=O)CC(=O)C(Cl)C(=O)OO + Cl (hydrogen chloride) ⇌ COC(=O)CC(=O)CC(=O)OO + ClCl (chlorine): reverse of the chlorination of a saturated carbon; 91
- COC(=O)CC(O)(CC(=O)OO)OC ⇌ COC(=O)CC(=O)CC(=O)OO + CO (methanol): reverse of the addition of methanol to the carbonyl group; 57
- CC(=O)OO (peracetic acid) + COC(=O)CC(C)=O ⇌ COC(=O)CC(=O)CC(=O)OO + C (methane): reverse of the exchange of groups with methane; 0
- COC(=O)CC(CC(=O)OO)=NO + O (water) ⇌ COC(=O)CC(=O)CC(=O)OO + NO (hydroxylamine): reverse of the oxime formation; 51
- CO (methanol) + O=C(O)CC(=O)CC(=O)OO ⇌ COC(=O)CC(=O)CC(=O)OO + O (water): reverse of the hydrolysis of the C(=O)-O bond; -22
- CCC(=O)OO + COC(=O)CC=O ⇌ COC(=O)CC(=O)CC(=O)OO + C (methane): reverse of the exchange of groups with methane; -32
- CS(=O)(=O)CNC(=O)C(C[N+](=O)[O-])C(Br)CBr ⇌ C=CC(C[N+](=O)[O-])C(=O)NCS(C)(=O)=O + BrBr (bromine): reverse of the addition of bromine to the C=C bond; 115
- C=CC(Cl)(C[N+](=O)[O-])C(=O)NCS(C)(=O)=O + Cl (hydrogen chloride) ⇌ C=CC(C[N+](=O)[O-])C(=O)NCS(C)(=O)=O + ClCl (chlorine): reverse of the chlorination of a saturated carbon; 109
- CC(Br)C(C[N+](=O)[O-])C(=O)NCS(C)(=O)=O ⇌ C=CC(C[N+](=O)[O-])C(=O)NCS(C)(=O)=O + Br (hydrogen bromide): reverse of the addition of hydrogen bromide to the C=C bond; 74
- CS(=O)(=O)CNC(=O)C(C[N+](=O)[O-])C1CC=CCC1 ⇌ C=CC(C[N+](=O)[O-])C(=O)NCS(C)(=O)=O + C=CC=C (1,3-butadiene): reverse of the Diels-Alder reaction with 1,3-butadiene; 158
- C=CCC[N+](=O)[O-] + CC(=O)NCS(C)(=O)=O ⇌ C=CC(C[N+](=O)[O-])C(=O)NCS(C)(=O)=O + C (methane): reverse of the exchange of groups with methane; -19
- C=CC(C[N+](=O)[O-])C(=O)O + CS(=O)(=O)CN ⇌ C=CC(C[N+](=O)[O-])C(=O)NCS(C)(=O)=O + O (water): reverse of the hydrolysis of the C(=O)-N bond; -41
- CS(=O)(=O)CNC(=O)C(CCCl)C[N+](=O)[O-] ⇌ C=CC(C[N+](=O)[O-])C(=O)NCS(C)(=O)=O + Cl (hydrogen chloride): reverse of the addition of hydrogen chloride to the C=C bond; 53
- CCC(C[N+](=O)[O-])C(=O)NCS(C)(=O)=O ⇌ C=CC(C[N+](=O)[O-])C(=O)NCS(C)(=O)=O + [H][H] (hydrogen): reverse of the hydrogenation of the C=C bond; 127
- C#CCC(C=C)SC=COC(=O)CCl + Cl (hydrogen chloride) ⇌ C#CCC(C=C)SC=COC(C)=O + ClCl (chlorine): reverse of the chlorination of a saturated carbon; 89
- C#CCC(SC=COC(C)=O)C(Br)CBr ⇌ C#CCC(C=C)SC=COC(C)=O + BrBr (bromine): reverse of the addition of bromine to the C=C bond; 109
- C#CCC(CC)SC=COC(C)=O ⇌ C#CCC(C=C)SC=COC(C)=O + [H][H] (hydrogen): reverse of the hydrogenation of the C=C bond; 127
- C#CCC(C=C)SCC(O)OC(C)=O ⇌ C#CCC(C=C)SC=COC(C)=O + O (water): reverse of the addition of water to the C=C bond; 69
- C#CCC(C=C)SC(Cl)COC(C)=O ⇌ C#CCC(C=C)SC=COC(C)=O + Cl (hydrogen chloride): reverse of the addition of hydrogen chloride to the C=C bond; 57
- C#CCC(SC=COC(C)=O)C(C)O ⇌ C#CCC(C=C)SC=COC(C)=O + O (water): reverse of the addition of water to the C=C bond; 52
- C=CCC(C=C)SC=COC(C)=O ⇌ C#CCC(C=C)SC=COC(C)=O + [H][H] (hydrogen): reverse of the hydrogenation of the C#C bond to C=C; 170
- C#CCC(C=C)SC=CO + CC(=O)O (acetic acid) ⇌ C#CCC(C=C)SC=COC(C)=O + O (water): reverse of the hydrolysis of the C(=O)-O bond; 16
- CC(=O)N(C)CC(C)C + CC=O (acetaldehyde) ⇌ CC(C)CN(C)C(=O)CC=O + C (methane): reverse of the exchange of groups with methane; -5
- COC(O)CC(=O)N(C)CC(C)C ⇌ CC(C)CN(C)C(=O)CC=O + CO (methanol): reverse of the addition of methanol to the carbonyl group; 67
- CC(C)CN(C)C(=O)CCO ⇌ CC(C)CN(C)C(=O)CC=O + [H][H] (hydrogen): reverse of the hydrogenation of the C=O bond; 89
- CN=CCC(=O)N(C)CC(C)C + O (water) ⇌ CC(C)CN(C)C(=O)CC=O + CN (methylamine): reverse of the imine formation with methylamine; 22
- CC(C)CN(C)C(=O)CC=NO + O (water) ⇌ CC(C)CN(C)C(=O)CC=O + NO (hydroxylamine): reverse of the oxime formation; 56
- CN(CC(C)(C)Cl)C(=O)CC=O + Cl (hydrogen chloride) ⇌ CC(C)CN(C)C(=O)CC=O + ClCl (chlorine): reverse of the chlorination of a saturated carbon; 139
- CNCC(C)C + O=CCC(=O)O ⇌ CC(C)CN(C)C(=O)CC=O + O (water): reverse of the hydrolysis of the C(=O)-N bond; -34
- CC(C)CN(C)C(=O)CC(=O)O + O (water) ⇌ CC(C)CN(C)C(=O)CC=O + OO (hydrogen peroxide): reverse of the oxidation of the C(=O)-H group with hydrogen peroxide; 378
- O=[N+]([O-])c1cc([SiH3])ncn1 + O (water) ⇌ [SiH3]c1ccncn1 + O[N+](=O)[O-] (nitric acid): reverse of the nitration of the aromatic ring with nitric acid; 111
- [SiH3]c1ncncc1Cl + Cl (hydrogen chloride) ⇌ [SiH3]c1ccncn1 + ClCl (chlorine): reverse of the chlorination of the aromatic ring; 118
- O=[N+]([O-])c1nccc([SiH3])n1 + O (water) ⇌ [SiH3]c1ccncn1 + O[N+](=O)[O-] (nitric acid): reverse of the nitration of the aromatic ring with nitric acid; 101
- [SiH3]c1ccnc(Cl)n1 + Cl (hydrogen chloride) ⇌ [SiH3]c1ccncn1 + ClCl (chlorine): reverse of the chlorination of the aromatic ring; 125
- C=CCC(Cl)CC + Br (hydrogen bromide) ⇌ C=CCC(Br)CC + Cl (hydrogen chloride): reverse of the exchange of bromine for chlorine; -8
- CCC(Br)CC(C)Cl ⇌ C=CCC(Br)CC + Cl (hydrogen chloride): reverse of the addition of hydrogen chloride to the C=C bond; 78
- CCCC(Br)CC ⇌ C=CCC(Br)CC + [H][H] (hydrogen): reverse of the hydrogenation of the C=C bond; 128
- C=CC(Cl)C(Br)CC + Cl (hydrogen chloride) ⇌ C=CCC(Br)CC + ClCl (chlorine): reverse of the chlorination of a saturated carbon; 121
- CCC(Br)CC(C)Br ⇌ C=CCC(Br)CC + Br (hydrogen bromide): reverse of the addition of hydrogen bromide to the C=C bond; 81
- CCC(Br)CC(Br)CBr ⇌ C=CCC(Br)CC + BrBr (bromine): reverse of the addition of bromine to the C=C bond; 127
- C=CCC(N)CC + Br (hydrogen bromide) ⇌ C=CCC(Br)CC + N (ammonia): reverse of the exchange of bromine for amino; -20
- C=C (ethylene) + CCC(Br)CC ⇌ C=CCC(Br)CC + C (methane): reverse of the exchange of groups with methane; -19